Computed enthalpies of isomers of C7H13NO4 (gas phase, 298.15 K, ±0.5 kcal/mol):

isomer: enthalpy above the lowest of these (kcal/mol)
- COC/C=N/OC(=O)CCOC: 87.2
- CON1CCO[C@H](OC(C)=O)C1: 67.7
- COC/C(=N\COC(C)=O)OC: 45.6
- CCO[C@H]1C[C@H](C(=O)O)OCN1: 28.5
- COCC(=O)N(C)COC(C)=O: 28.4
- COC(=O)CC(=O)OCN(C)C: 25.4
- CC(=O)OCOC(=O)CN(C)C: 25.3
- COC(=O)CC(=O)N(C)CCO: 20.9
- O=CN(CCCO)CCC(=O)O: 10.1
- CCCNC(=O)OCC(=O)OC: 8.6
- CC(C)[C@H](O)C(=O)OCC(N)=O: 5.1
- CCCOC(=O)NCOC(C)=O: 0.0